**Reaction thermochemistry (computed, gas phase, 298.15 K, from a machine-learned potential, ±3 kJ/mol)**

| reaction | ΔH (kJ/mol) |
| --- | --- |
| O=CC1CCN(c2ccccc2)CC1 + CN → CN=CC1CCN(c2ccccc2)CC1 + O | -38 |
| O=CC1CCN(c2ccccc2)CC1 + CO → COC(O)C1CCN(c2ccccc2)CC1 | -66 |
| O=CC1CCN(c2ccccc2)CC1 + O[N+](=O)[O-] → O=CC1CCN(c2cccc([N+](=O)[O-])c2)CC1 + O | -147 |
| O=CC1CCN(c2ccccc2)CC1 + C#N → N#CC(O)C1CCN(c2ccccc2)CC1 | -73 |
| O=CN1CCC(Br)CC1 → O=CN1CC=CCC1 + Br | 76 |
| O=CN1CCC(Br)CC1 + ClCl → O=CN1CCC(Cl)(Br)CC1 + Cl | -117 |
| O=CN1CCC(Br)CC1 + N → NC1CCN(C=O)CC1 + Br | 20 |
| O=CN1CCC(Br)CC1 + ClCl → O=CN1CCC(Br)C(Cl)C1 + Cl | -125 |
| O=CN1CCC(C2CC2)CC1 + [H][H] → CCCC1CCN(C=O)CC1 | -148 |
| O=CN1CCC(C2CC2)CC1 + [H][H] → CC(C)C1CCN(C=O)CC1 | -150 |
| O=CN1CCC(C2CC2)CC1 + OO → O=C(O)N1CCC(C2CC2)CC1 + O | -343 |
| O=CN1CCC(C2CC2)CC1 + ClCl → O=CN1CCC(C2CC2Cl)CC1 + Cl | -118 |
| O=CN1CCC(Cl)CC1 + OO → O=C(O)N1CCC(Cl)CC1 + O | -343 |
| O=CN1CCC(Cl)CC1 + O → O=CN1CCC(O)CC1 + Cl | 23 |
| O=CN1CCC(Cl)CC1 → O=CN1CC=CCC1 + Cl | 68 |
| O=CN1CCC(Cl)CC1 + ClCl → O=CN1CCC(Cl)C(Cl)C1 + Cl | -124 |
| O=[N+]([O-])C1CCN(C(F)(F)F)CC1 + 3 [H][H] → NC1CCN(C(F)(F)F)CC1 + 2 O | -436 |
| O=[N+]([O-])C1CCN(C(F)(F)F)CC1 + ClCl → O=[N+]([O-])C1CCN(C(F)(F)F)CC1Cl + Cl | -113 |
| O=[N+]([O-])C1CCN(C(F)(F)F)CC1 + ClCl → O=[N+]([O-])C1(Cl)CCN(C(F)(F)F)CC1 + Cl | -112 |
| O=[N+]([O-])C1CCN(Cl)CC1 + ClCl → O=[N+]([O-])C1CCN(Cl)C(Cl)C1 + Cl | -117 |
| O=[N+]([O-])C1CCN(Cl)CC1 + ClCl → O=[N+]([O-])C1(Cl)CCN(Cl)CC1 + Cl | -112 |
| O=[N+]([O-])C1CCN(Cl)CC1 + 3 [H][H] → NC1CCN(Cl)CC1 + 2 O | -435 |
| O=[N+]([O-])C1CCN(F)CC1 + ClCl → O=[N+]([O-])C1CCN(F)C(Cl)C1 + Cl | -131 |
| O=[N+]([O-])C1CCN(F)CC1 + 3 [H][H] → NC1CCN(F)CC1 + 2 O | -439 |
| O=[N+]([O-])C1CCN(F)CC1 + ClCl → O=[N+]([O-])C1(Cl)CCN(F)CC1 + Cl | -116 |
| O=[N+]([O-])C1CCN(O)CC1 + 3 [H][H] → NC1CCN(O)CC1 + 2 O | -432 |
| O=[N+]([O-])C1CCN(O)CC1 + ClCl → O=[N+]([O-])C1CCN(O)CC1Cl + Cl | -120 |
| O=[N+]([O-])C1CCN(O)CC1 + ClCl → O=[N+]([O-])C1(Cl)CCN(O)CC1 + Cl | -112 |
| O=[N+]([O-])N1CCC(Br)CC1 + N → NC1CCN([N+](=O)[O-])CC1 + Br | 22 |
| O=[N+]([O-])N1CCC(Br)CC1 → O=[N+]([O-])N1CC=CCC1 + Br | 78 |
| O=[N+]([O-])N1CCC(Br)CC1 + ClCl → O=[N+]([O-])N1CCC(Br)CC1Cl + Cl | -126 |
| O=[N+]([O-])N1CCC(Br)CC1 + Cl → O=[N+]([O-])N1CCC(Cl)CC1 + Br | 8 |
| O=[N+]([O-])N1CCC(C2CC2)CC1 + ClCl → O=[N+]([O-])N1CCC(C2(Cl)CC2)CC1 + Cl | -125 |
| O=[N+]([O-])N1CCC(C2CC2)CC1 + [H][H] → CCCC1CCN([N+](=O)[O-])CC1 | -148 |
| O=[N+]([O-])N1CCC(C2CC2)CC1 + [H][H] → CC(C)C1CCN([N+](=O)[O-])CC1 | -150 |
| O=[N+]([O-])N1CCC(C2CC2)CC1 + ClCl → O=[N+]([O-])N1CCC(C2CC2)CC1Cl + Cl | -135 |
| OC1CCN(Br)CC1 → BrN1CC=CCC1 + O | 47 |
| OC1CCN(Br)CC1 → O=C1CCN(Br)CC1 + [H][H] | 66 |
| OC1CCN(Br)CC1 + ClCl → OC1CCN(Br)C(Cl)C1 + Cl | -120 |
| OC1CCN(Br)CC1 + ClCl → OC1CCN(Br)CC1Cl + Cl | -133 |
| OC1CCN(C2CC2)CC1 + [H][H] → CC(C)N1CCC(O)CC1 | -146 |
| OC1CCN(C2CC2)CC1 + ClCl → OC1CCN(C2CC2)CC1Cl + Cl | -138 |
| OC1CCN(C2CC2)CC1 + [H][H] → CCCN1CCC(O)CC1 | -143 |
| OC1CCN(C2CC2)CC1 + ClCl → OC1CCN(C2CC2)C(Cl)C1 + Cl | -153 |